Electron affinities of radicals (calculated, gas phase, 298.15 K, ±2 kJ/mol)

radical,anion,electron affinity (kJ/mol)
CS(=O)(=O)[C](N)CC1CO1,CS(=O)(=O)[C-](N)CC1CO1,143.3
[CH2]C(=O)Oc1cocc1C(F)(F)F,[CH2-]C(=O)Oc1cocc1C(F)(F)F,230.8
[CH2]S(=O)(=O)C(N)CC1CO1,[CH2-]S(=O)(=O)C(N)CC1CO1,243.6